Vibrations (calculated, gas phase, harmonic)

C[C@H](c1nc(N)c[nH]1)[C@H]1NCc2oncc2S1, C10H13N5OS

Vibrational wavenumbers, cm⁻¹: 28, 38, 56, 79, 152, 161, 189, 197, 216, 229, 250, 266, 281, 319, 348, 383, 413, 439, 460, 506, 542, 597, 615, 640, 646, 667, 684, 701, 723, 745, 766, 780, 795, 888, 907, 919, 948, 968, 1006, 1015, 1034, 1077, 1103, 1108, 1116, 1126, 1140, 1177, 1188, 1228, 1236, 1259, 1280, 1314, 1331, 1344, 1357, 1390, 1405, 1411, 1430, 1488, 1497, 1503, 1507, 1511, 1537, 1569, 1629, 1645, 1662, 3030, 3035, 3046, 3057, 3102, 3120, 3152, 3252, 3290, 3501, 3559, 3660, 3678
Zero-point energy: 149.6 kcal/mol
Entropy at 298.15 K (vibrations below 60 cm^-1 counted as 60): 518.8 J/(mol K)
Rotational constants (GHz): 0.783, 0.265, 0.251

C[C@H](c1nc(NN)no1)[C@H]1CC[C@@H](Sc2cc[nH]n2)C1, C12H18N6OS

Vibrational wavenumbers, cm⁻¹: 35, 37, 69, 76, 91, 108, 115, 147, 161, 186, 201, 228, 238, 252, 265, 280, 290, 308, 347, 383, 413, 420, 483, 490, 528, 546, 609, 616, 632, 653, 692, 707, 736, 748, 777, 793, 799, 829, 873, 883, 930, 931, 941, 944, 961, 967, 969, 974, 1007, 1024, 1048, 1060, 1062, 1083, 1088, 1101, 1126, 1146, 1183, 1212, 1217, 1218, 1239, 1253, 1268, 1294, 1300, 1315, 1328, 1332, 1347, 1353, 1355, 1356, 1370, 1382, 1399, 1419, 1428, 1489, 1491, 1496, 1504, 1508, 1510, 1530, 1540, 1614, 1644, 1703, 3007, 3041, 3046, 3058, 3064, 3068, 3076, 3106, 3116, 3122, 3122, 3135, 3263, 3282, 3463, 3552, 3556, 3635
Zero-point energy: 196.9 kcal/mol
Entropy at 298.15 K (vibrations below 60 cm^-1 counted as 60): 576.2 J/(mol K)
Rotational constants (GHz): 0.424, 0.291, 0.217

C[C@H](c1nc(NN)no1)[C@@H]1CC[C@H](Sc2cc[nH]n2)C1, C12H18N6OS

Vibrational wavenumbers, cm⁻¹: 37, 39, 68, 76, 91, 107, 115, 143, 158, 189, 191, 225, 236, 263, 272, 278, 288, 328, 354, 386, 408, 439, 473, 490, 522, 547, 573, 616, 616, 671, 705, 707, 743, 748, 777, 789, 799, 833, 873, 882, 929, 931, 941, 944, 959, 961, 969, 982, 1008, 1023, 1057, 1062, 1070, 1081, 1092, 1100, 1130, 1147, 1179, 1214, 1216, 1226, 1239, 1246, 1253, 1269, 1295, 1304, 1314, 1334, 1344, 1348, 1354, 1366, 1369, 1381, 1418, 1426, 1430, 1489, 1492, 1497, 1500, 1506, 1508, 1530, 1541, 1613, 1642, 1703, 3009, 3039, 3047, 3049, 3056, 3065, 3076, 3105, 3116, 3122, 3127, 3138, 3262, 3281, 3464, 3549, 3557, 3635
Zero-point energy: 196.8 kcal/mol
Entropy at 298.15 K (vibrations below 60 cm^-1 counted as 60): 576.3 J/(mol K)
Rotational constants (GHz): 0.422, 0.299, 0.216

C[C@H](c1nc(O)ncc1B(O)O)c1nccnc1S(N)(=O)=O, C10H12BN5O5S

Vibrational wavenumbers, cm⁻¹: 27, 34, 48, 64, 68, 84, 100, 139, 148, 173, 196, 206, 222, 240, 255, 258, 305, 312, 325, 339, 384, 405, 437, 450, 458, 506, 520, 522, 533, 542, 561, 570, 584, 610, 617, 635, 658, 679, 702, 720, 770, 782, 817, 842, 858, 877, 892, 968, 990, 991, 992, 1004, 1025, 1072, 1083, 1092, 1103, 1116, 1128, 1184, 1194, 1200, 1228, 1238, 1269, 1289, 1324, 1350, 1371, 1388, 1402, 1416, 1423, 1426, 1464, 1476, 1496, 1499, 1504, 1579, 1599, 1602, 1614, 1629, 3054, 3132, 3136, 3142, 3149, 3184, 3202, 3528, 3640, 3798, 3840, 3892
Zero-point energy: 155.7 kcal/mol
Entropy at 298.15 K (vibrations below 60 cm^-1 counted as 60): 608.6 J/(mol K)
Rotational constants (GHz): 0.454, 0.194, 0.171

C[C@H](c1nc(OCCC=O)n[nH]1)c1ncnc2ncnnc12, C12H12N8O2

Vibrational wavenumbers, cm⁻¹: 15, 26, 34, 44, 67, 91, 111, 123, 159, 166, 183, 185, 190, 242, 243, 252, 301, 323, 392, 405, 428, 469, 469, 537, 551, 568, 622, 636, 659, 677, 699, 714, 737, 746, 756, 770, 786, 872, 876, 889, 922, 924, 980, 987, 1002, 1005, 1008, 1050, 1060, 1084, 1100, 1105, 1119, 1135, 1151, 1172, 1193, 1255, 1293, 1296, 1316, 1325, 1330, 1335, 1335, 1385, 1396, 1409, 1415, 1424, 1428, 1460, 1467, 1495, 1501, 1504, 1506, 1511, 1562, 1584, 1590, 1603, 1619, 1778, 2931, 3040, 3045, 3084, 3088, 3111, 3132, 3144, 3154, 3196, 3212, 3649
Zero-point energy: 160.0 kcal/mol
Entropy at 298.15 K (vibrations below 60 cm^-1 counted as 60): 590.3 J/(mol K)
Rotational constants (GHz): 0.916, 0.106, 0.100

C[C@H](c1nc[nH]n1)[C@H](N(C)CC(=O)O)[Si](C)(C)c1nnc[nH]1, C12H21N7O2Si

Vibrational wavenumbers, cm⁻¹: 44, 48, 70, 80, 82, 88, 98, 116, 126, 132, 152, 171, 183, 189, 194, 208, 218, 231, 241, 260, 265, 281, 294, 311, 335, 360, 393, 424, 432, 474, 520, 538, 550, 575, 628, 658, 666, 668, 669, 692, 700, 713, 720, 756, 770, 791, 806, 852, 854, 864, 870, 871, 888, 958, 972, 989, 998, 1005, 1007, 1025, 1032, 1069, 1100, 1121, 1127, 1152, 1153, 1175, 1188, 1192, 1197, 1212, 1259, 1273, 1286, 1292, 1306, 1310, 1320, 1334, 1345, 1354, 1390, 1404, 1419, 1433, 1455, 1458, 1467, 1473, 1476, 1486, 1487, 1489, 1495, 1502, 1507, 1516, 1533, 1538, 1554, 1805, 2937, 2948, 2970, 3024, 3030, 3050, 3069, 3077, 3102, 3109, 3110, 3118, 3125, 3144, 3147, 3157, 3272, 3278, 3515, 3678, 3768
Zero-point energy: 219.3 kcal/mol
Entropy at 298.15 K (vibrations below 60 cm^-1 counted as 60): 653.7 J/(mol K)
Rotational constants (GHz): 0.390, 0.238, 0.214